**Proton affinities (computed, isolated molecules, 298.15 K, machine-learned potential, ±0.5 kcal/mol)**

**C#CC1CCC(CC)C1=O**

| ion formed | atom | proton affinity (kcal/mol) |
| --- | --- | --- |
| C#CC1CCC(CC)C1=[OH+] | O | 201.3 |

**O=Cc1c[nH]c2cc(O)ccc12**

| ion formed | atom | proton affinity (kcal/mol) |
| --- | --- | --- |
| Oc1ccc2c(C=[OH+])c[nH]c2c1 | O | 217.7 |
| O=Cc1c[nH]c2cc([OH2+])ccc12 | O | 181.1 |

**C=CC(OC(=O)CC(C)=O)c1ccc(Cl)cc1**

| ion formed | atom | proton affinity (kcal/mol) |
| --- | --- | --- |
| C=CC(OC(=[OH+])CC(C)=O)c1ccc(Cl)cc1 | O | 211.4 |

**OCC1CN(Br)CCO1**

| ion formed | atom | proton affinity (kcal/mol) |
| --- | --- | --- |
| OCC1C[NH+](Br)CCO1 | N | 214.9 |
| OCC1CN(Br)CC[OH+]1 | O | 197.3 |